Calculated positions (Å), relaxed molecules. Atoms in no particular order

atom x y z
C1 0.101 0.249 1.276
C2 1.581 0.293 1.558
H3 0.217 1.746 -2.162
H4 -2.464 0.326 -2.294
C5 3.210 -0.597 2.647
H6 1.332 -0.156 3.680
H7 -0.378 1.174 1.613
H8 -2.041 -1.354 -2.078
H9 -0.923 1.885 -3.508
C10 -0.466 -0.151 -2.932
C11 -0.083 1.311 -3.112
H12 2.292 1.319 3.456
C13 2.400 -1.005 1.396
H14 -4.283 -0.283 0.816
H15 -3.801 -1.190 -0.627
H16 -4.006 0.576 -0.709
H17 1.774 -1.877 1.598
N18 -0.126 0.059 -0.150
H19 4.101 -0.034 2.373
H20 -0.358 -0.564 1.849
C21 -1.649 -0.337 -1.992
H22 0.383 -0.711 -2.544
H23 0.747 1.414 -3.810
H24 3.486 -1.375 3.354
O25 -2.341 -0.074 0.360
C26 -1.317 -0.095 -0.544
C27 2.049 0.348 3.030
C28 -3.678 -0.253 -0.085
H29 -0.732 -0.582 -3.899
H30 2.042 1.097 0.982
H31 2.934 -1.160 0.462

Bonds of each atom but hydrogen, with their lengths:
C1: C2 1.507, H7 1.095, N18 1.456, H20 1.095
C2: C1 1.507, C13 1.543, C27 1.546, H30 1.091
C5: C13 1.545, H19 1.089, H24 1.087, C27 1.545
C10: C11 1.522, C21 1.522, H22 1.089, H29 1.092
C11: H3 1.087, H9 1.092, C10 1.522, H23 1.089
C13: C2 1.543, C5 1.545, H17 1.092, H31 1.087
N18: C1 1.456, C26 1.264
C21: H4 1.093, H8 1.093, C10 1.522, C26 1.505
O25: C26 1.366, C28 1.420
C26: N18 1.264, C21 1.505, O25 1.366
C27: C2 1.546, C5 1.545, H6 1.091, H12 1.088
C28: H14 1.086, H15 1.089, H16 1.088, O25 1.420

Double bond: N18=C26

SMILES: CCC/C(=N/CC1CCC1)OC

Atoms in the order of the SMILES: C11, C10, C21, C26, N18, C1, C2, C27, C5, C13, O25, C28

---

atom x y z
H1 2.000 1.926 0.508
H2 -0.947 -3.906 1.842
N3 -1.427 -3.045 2.037
H4 -1.565 -2.909 3.024
C5 -0.719 0.461 1.137
C6 -0.277 2.080 -1.753
H7 -0.084 -3.081 -0.249
C8 -0.261 -2.087 0.142
C9 0.179 -0.979 -0.565
N10 3.519 0.210 -1.647
C11 -0.935 -1.935 1.357
H12 -1.925 2.075 -2.587
H13 1.922 2.859 -1.003
C14 2.769 0.950 -1.174
C15 1.798 1.873 -0.561
C16 -0.050 0.300 -0.070
H17 0.704 -1.105 -1.502
H18 -1.692 -0.512 2.779
H19 -0.900 1.458 1.515
N20 0.432 1.447 -0.775
O21 0.132 3.008 -2.413
C22 -1.162 -0.646 1.845
O23 -1.511 1.557 -1.889

Bonds of each atom but hydrogen, with their lengths:
N3: H2 1.005, H4 1.006, C11 1.392
C5: C16 1.389, H19 1.082, C22 1.387
C6: N20 1.364, O21 1.210, O23 1.347
C8: H7 1.083, C9 1.386, C11 1.398
C9: C8 1.386, C16 1.390, H17 1.081
N10: C14 1.155
C11: N3 1.392, C8 1.398, C22 1.397
C14: N10 1.155, C15 1.473
C15: H1 1.089, H13 1.088, C14 1.473, N20 1.447
C16: C5 1.389, C9 1.390, N20 1.430
N20: C6 1.364, C15 1.447, C16 1.430
O21: C6 1.210
C22: C5 1.387, C11 1.397, H18 1.082
O23: C6 1.347, H12 0.963

Double bond: C6=O21
Triple bond: N10#C14
Aromatic bonds: C5:C16, C5:C22, C8:C9, C8:C11, C9:C16, C11:C22

SMILES: N#CCN(C(=O)O)c1ccc(N)cc1

Atoms in the order of the SMILES: N10, C14, C15, N20, C6, O21, O23, C16, C5, C22, C11, N3, C8, C9

---

atom x y z
H1 1.642 1.271 0.367
H2 0.585 0.189 2.232
H3 -1.827 -0.809 1.515
C4 -0.042 0.592 -0.876
O5 1.875 -2.517 -1.384
H6 0.104 1.073 -1.837
C7 0.557 1.344 0.344
O8 2.173 -0.543 -2.246
C9 0.468 -0.818 -0.768
H10 -2.002 1.287 -0.153
C11 -1.479 0.358 -0.386
C12 -0.126 0.648 1.550
H13 -0.734 1.350 2.119
H14 -2.068 -0.246 -1.072
C15 -0.107 -1.432 0.271
C16 -1.046 -0.413 0.873
H17 0.289 2.397 0.295
H18 0.156 -2.396 0.676
N19 1.584 -1.336 -1.519

Bonds of each atom but hydrogen, with their lengths:
C4: H6 1.085, C7 1.553, C9 1.503, C11 1.536
O5: N19 1.224
C7: H1 1.088, C4 1.553, C12 1.551, H17 1.088
O8: N19 1.226
C9: C4 1.503, C15 1.337, N19 1.441
C11: C4 1.536, H10 1.091, H14 1.087, C16 1.539
C12: H2 1.087, C7 1.551, H13 1.089, C16 1.559
C15: C9 1.337, C16 1.511, H18 1.078
C16: H3 1.086, C11 1.539, C12 1.559, C15 1.511
N19: O5 1.224, O8 1.226, C9 1.441

Double bonds: O5=N19, C9=C15

SMILES: O=[N+]([O-])C1=C[C@H]2CC[C@@H]1C2

Atoms in the order of the SMILES: O5, N19, O8, C9, C15, C16, C12, C7, C4, C11

---

atom x y z
C1 0.128 -0.633 -0.291
N2 -2.121 1.928 1.886
O3 -3.614 0.232 2.120
H4 -2.611 -2.129 0.726
H5 3.649 0.152 -3.103
C6 -1.667 -0.188 0.881
C7 -2.562 0.662 1.685
C8 2.428 -0.052 -1.402
C9 -1.786 -1.483 0.488
H10 -2.684 2.542 2.445
C11 1.368 -0.315 -0.885
H12 4.491 -0.387 -1.648
C13 3.707 0.267 -2.023
H14 3.986 1.297 -1.804
O15 -0.504 0.351 0.415
H16 -1.235 2.232 1.532
H17 -0.356 -2.701 -0.750
C18 -0.620 -1.774 -0.273

Bonds of each atom but hydrogen, with their lengths:
C1: C11 1.411, O15 1.366, C18 1.364
N2: C7 1.356, H10 1.003, H16 1.001
O3: C7 1.217
C6: C7 1.473, C9 1.359, O15 1.364
C7: N2 1.356, O3 1.217, C6 1.473
C8: C11 1.208, C13 1.457
C9: H4 1.075, C6 1.359, C18 1.422
C11: C1 1.411, C8 1.208
C13: H5 1.088, C8 1.457, H12 1.088, H14 1.089
O15: C1 1.366, C6 1.364
C18: C1 1.364, C9 1.422, H17 1.075

Double bond: O3=C7
Triple bond: C8#C11
Aromatic bonds: C1:O15, C1:C18, C6:C9, C6:O15, C9:C18

SMILES: CC#Cc1ccc(C(N)=O)o1

Atoms in the order of the SMILES: C13, C8, C11, C1, C18, C9, C6, C7, N2, O3, O15